Calculated conformers (gas phase, atoms numbered as in the SMILES, hydrogens last, ±0.4 kJ/mol)

O=NCCC(F)(F)F:

conformer: shape, relative energy (kJ/mol)
1: O1-N2-C3-C4 0°; N2-C3-C4-C5 -179°; C3-C4-C5-F6 -60°, 0.00
2: O1-N2-C3-C4 127°; N2-C3-C4-C5 171°; C3-C4-C5-F6 60°, 3.82
3: O1-N2-C3-C4 -140°; N2-C3-C4-C5 79°; C3-C4-C5-F6 -178°, 5.10
4: O1-N2-C3-C4 150°; N2-C3-C4-C5 87°; C3-C4-C5-F6 63°, 9.79

CCc1cncnc1CC[C@@H]1CCN[C@@H]2CSCC[C@@H]12:

1: C1-C2-C3-C4 95°; N7-C8-C9-C10 80°; C8-C9-C10-C11 -172°; C9-C10-C11-C12 -136°; C10 on C11 equatorial; C16 on C15 equatorial; C19 on C20 equatorial; N14 on C15 equatorial; C11 on C20 equatorial, 0.00
2: C1-C2-C3-C4 -99°; N7-C8-C9-C10 -66°; C8-C9-C10-C11 -65°; C9-C10-C11-C12 -76°, 15.99
3: C1-C2-C3-C4 103°; N7-C8-C9-C10 38°; C8-C9-C10-C11 78°; C9-C10-C11-C12 60°, 22.76
4: C1-C2-C3-C4 -99°; N7-C8-C9-C10 49°; C8-C9-C10-C11 81°; C9-C10-C11-C12 -71°, 23.17
5: C1-C2-C3-C4 91°; N7-C8-C9-C10 -15°; C8-C9-C10-C11 -173°; C9-C10-C11-C12 -61°, 25.12

CCc1cncnc1CC[C@@H]1CCN[C@H]2CSCC[C@@H]12:

1: C1-C2-C3-C4 -99°; N7-C8-C9-C10 -64°; C8-C9-C10-C11 -67°; C9-C10-C11-C12 -157°, 0.00
2: C1-C2-C3-C4 94°; N7-C8-C9-C10 -21°; C8-C9-C10-C11 -65°; C9-C10-C11-C12 -57°, 2.12
3: C1-C2-C3-C4 7°; N7-C8-C9-C10 -65°; C8-C9-C10-C11 -67°; C9-C10-C11-C12 -157°, 3.21
4: C1-C2-C3-C4 -103°; N7-C8-C9-C10 -45°; C8-C9-C10-C11 -58°; C9-C10-C11-C12 -61°, 3.97

CCc1cncnc1CC[C@@H]1CCN[C@H]2CSCC[C@H]12:

1: C1-C2-C3-C4 90°; N7-C8-C9-C10 96°; C8-C9-C10-C11 -57°; C9-C10-C11-C12 -63°, 0.00
2: C1-C2-C3-C4 -91°; N7-C8-C9-C10 -94°; C8-C9-C10-C11 62°; C9-C10-C11-C12 -170°, 5.16
3: C1-C2-C3-C4 95°; N7-C8-C9-C10 82°; C8-C9-C10-C11 -177°; C9-C10-C11-C12 -151°, 5.72
4: C1-C2-C3-C4 102°; N7-C8-C9-C10 46°; C8-C9-C10-C11 85°; C9-C10-C11-C12 -62°, 5.81
5: C1-C2-C3-C4 -4°; N7-C8-C9-C10 82°; C8-C9-C10-C11 -179°; C9-C10-C11-C12 -151°, 8.96

C=C[C@@H](F)N/C=C/[Si](C)(C)C:

1: C1-C2-C3-F4 -2°; C2-C3-N5-C6 169°; C3-N5-C6-C7 157°; C6-C7-Si8-C9 122°, 0.00
2: C1-C2-C3-F4 -145°; C2-C3-N5-C6 168°; C3-N5-C6-C7 157°; C6-C7-Si8-C9 121°, 0.64
3: C1-C2-C3-F4 -4°; C2-C3-N5-C6 169°; C3-N5-C6-C7 -4°; C6-C7-Si8-C9 118°, 1.74
4: C1-C2-C3-F4 3°; C2-C3-N5-C6 -53°; C3-N5-C6-C7 -157°; C6-C7-Si8-C9 -120°, 2.91
5: C1-C2-C3-F4 -2°; C2-C3-N5-C6 168°; C3-N5-C6-C7 158°; C6-C7-Si8-C9 178°, 5.87

C=C[C@@H](F)N/C=C\[Si](C)(C)C:

1: C1-C2-C3-F4 -5°; C2-C3-N5-C6 169°; C3-N5-C6-C7 156°; C6-C7-Si8-C9 -171°, 0.00
2: C1-C2-C3-F4 -144°; C2-C3-N5-C6 165°; C3-N5-C6-C7 159°; C6-C7-Si8-C9 55°, 0.08
3: C1-C2-C3-F4 -3°; C2-C3-N5-C6 167°; C3-N5-C6-C7 157°; C6-C7-Si8-C9 54°, 0.11
4: C1-C2-C3-F4 3°; C2-C3-N5-C6 -54°; C3-N5-C6-C7 -159°; C6-C7-Si8-C9 179°, 3.72
5: C1-C2-C3-F4 -2°; C2-C3-N5-C6 168°; C3-N5-C6-C7 -49°; C6-C7-Si8-C9 -150°, 15.31